# Computed enthalpies of isomers (gas phase, 298.15 K, ±0.8 kJ/mol)

## C8H14O2

| isomer | enthalpy above the lowest of these (kJ/mol) |
| --- | --- |
| CC(C)(C)C/C=C/C(=O)O | 0.0 |
| CC(C)(C)C/C=C\C(=O)O | 7.0 |

## C7H8F3NO2S

| isomer | enthalpy above the lowest of these (kJ/mol) |
| --- | --- |
| C=C[C@@H](OC(F)(F)F)S/C=C/C(N)=O | 3.5 |
| C=C[C@@H](OC(F)(F)F)S/C=C\C(N)=O | 0.0 |

## C6H6BrClO

| isomer | enthalpy above the lowest of these (kJ/mol) |
| --- | --- |
| C=C/C=C(\CCl)C(=O)Br | 0.0 |
| C=C/C=C(/CCl)C(=O)Br | 8.7 |